## Reaction thermochemistry (computed, isolated molecules, 298.15 K, ±0.03 eV)

{"reaction": "COc1conn1 + chlorine, ClCl = COc1nnoc1Cl + hydrogen chloride, Cl", "type": "chlorination of the aromatic ring", "heat_of_reaction_ev": -1.031, "gibbs_energy_of_reaction_ev": -1.014}
{"reaction": "COc1n[nH]c(B(O)OCO)n1 = COc1n[nH]c(B(O)OC=O)n1 + hydrogen, [H][H]", "type": "loss of hydrogen from the alcohol", "heat_of_reaction_ev": 0.537, "gibbs_energy_of_reaction_ev": 0.113}
{"reaction": "COc1n[nH]c(OC)n1 + chlorine, ClCl = COc1n[nH]c(OCCl)n1 + hydrogen chloride, Cl", "type": "chlorination of a saturated carbon", "heat_of_reaction_ev": -1.221, "gibbs_energy_of_reaction_ev": -1.191}